# Bonds broken and formed (computed, isolated molecules, 298.15 K, bond dissociation enthalpies in kcal/mol, ±0.5 kcal/mol)

COCC(C)C(F)(F)F + C -> CCC(COC)C(F)(F)F + [H][H]; broken C-H in COCC(C)C(F)(F)F 102.8, C-H in C 104.7; formed C-C in CCC(COC)C(F)(F)F 89.5, H-H in [H][H] 104.1; ΔH 207.5 - 193.6 = 13.9 kcal/mol

CC(C)CC(CO)CCO + BrBr -> CC(C)CC(Br)CO + OCCBr; broken C-C in CC(C)CC(CO)CCO 89.1, Br-Br in BrBr 46.0; formed C-Br in CC(C)CC(Br)CO 73.4, C-Br in OCCBr 72.4; ΔH 135.1 - 145.8 = -10.7 kcal/mol

NC(=O)CC(=O)CF + F -> NC(=O)CC(=O)F + CF; broken C-C in NC(=O)CC(=O)CF 83.8, F-H in F 136.3; formed C-F in NC(=O)CC(=O)F 121.3, C-H in CF 101.0; ΔH 220.1 - 222.3 = -2.2 kcal/mol